**Enthalpies of homolysis (calculated, isolated molecules, 298.15 K, ±2 kJ/mol)**

NC(=O)C1CC(c2ccccc2)CCC1=O

{"bond": "N-H", "radicals_formed": "[NH]C(=O)C1CC(c2ccccc2)CCC1=O + hydrogen atom ([H])", "enthalpy_of_homolysis_kj_per_mol": 475.0}
{"bond": "C-H", "radicals_formed": "NC(=O)C1CC(c2cc[c]cc2)CCC1=O + hydrogen atom ([H])", "enthalpy_of_homolysis_kj_per_mol": 472.6}
{"bond": "C-H", "radicals_formed": "NC(=O)C1CC(c2c[c]ccc2)CCC1=O + hydrogen atom ([H])", "enthalpy_of_homolysis_kj_per_mol": 470.6}
{"bond": "C-H", "radicals_formed": "NC(=O)C1CC(c2[c]cccc2)CCC1=O + hydrogen atom ([H])", "enthalpy_of_homolysis_kj_per_mol": 467.3}
{"bond": "C-C", "radicals_formed": "NC(=O)C1C[CH]CCC1=O + phenyl radical ([c]1ccccc1)", "enthalpy_of_homolysis_kj_per_mol": 427.3}
{"bond": "C-N", "radicals_formed": "amino radical ([NH2]) + O=[C]C1CC(c2ccccc2)CCC1=O", "enthalpy_of_homolysis_kj_per_mol": 421.8}
{"bond": "C-H", "radicals_formed": "NC(=O)C1[CH]C(c2ccccc2)CCC1=O + hydrogen atom ([H])", "enthalpy_of_homolysis_kj_per_mol": 416.2}
{"bond": "C-H", "radicals_formed": "NC(=O)C1CC(c2ccccc2)[CH]CC1=O + hydrogen atom ([H])", "enthalpy_of_homolysis_kj_per_mol": 413.4}
{"bond": "C-H", "radicals_formed": "NC(=O)C1CC(c2ccccc2)C[CH]C1=O + hydrogen atom ([H])", "enthalpy_of_homolysis_kj_per_mol": 374.6}
{"bond": "C-H", "radicals_formed": "NC(=O)C1C[C](c2ccccc2)CCC1=O + hydrogen atom ([H])", "enthalpy_of_homolysis_kj_per_mol": 370.9}
{"bond": "C-H", "radicals_formed": "NC(=O)[C]1CC(c2ccccc2)CCC1=O + hydrogen atom ([H])", "enthalpy_of_homolysis_kj_per_mol": 362.0}
{"bond": "C-C", "radicals_formed": "N[C]=O + O=C1[CH]CC(c2ccccc2)CC1", "enthalpy_of_homolysis_kj_per_mol": 332.2}

CSC(=O)C=CC(O)Br

{"bond": "C-H", "radicals_formed": "CSC(=O)[C]=CC(O)Br + hydrogen atom ([H])", "enthalpy_of_homolysis_kj_per_mol": 459.8}
{"bond": "C-H", "radicals_formed": "CSC(=O)C=[C]C(O)Br + hydrogen atom ([H])", "enthalpy_of_homolysis_kj_per_mol": 452.8}
{"bond": "O-H", "radicals_formed": "CSC(=O)C=CC([O])Br + hydrogen atom ([H])", "enthalpy_of_homolysis_kj_per_mol": 451.0}
{"bond": "C-C", "radicals_formed": "[CH]=CC(=O)SC + O[CH]Br", "enthalpy_of_homolysis_kj_per_mol": 419.9}
{"bond": "C-C", "radicals_formed": "CS[C]=O + [CH]=CC(O)Br", "enthalpy_of_homolysis_kj_per_mol": 404.7}
{"bond": "C-H", "radicals_formed": "[CH2]SC(=O)C=CC(O)Br + hydrogen atom ([H])", "enthalpy_of_homolysis_kj_per_mol": 399.5}
{"bond": "C-O", "radicals_formed": "CSC(=O)C=C[CH]Br + hydroxyl radical ([OH])", "enthalpy_of_homolysis_kj_per_mol": 336.0}
{"bond": "C-S", "radicals_formed": "methyl radical ([CH3]) + O=C([S])C=CC(O)Br", "enthalpy_of_homolysis_kj_per_mol": 331.2}
{"bond": "C-S", "radicals_formed": "C[S] + O=[C]C=CC(O)Br", "enthalpy_of_homolysis_kj_per_mol": 319.9}
{"bond": "C-H", "radicals_formed": "CSC(=O)C=C[C](O)Br + hydrogen atom ([H])", "enthalpy_of_homolysis_kj_per_mol": 307.3}
{"bond": "C-Br", "radicals_formed": "CSC(=O)C=C[CH]O + bromine atom ([Br])", "enthalpy_of_homolysis_kj_per_mol": 179.1}